Geometry and vibrations, computed (gas phase, Å, at the energy minimum)

CO[C@H]1NCCC[C@@H]1Oc1ncnc2cc(Br)ccc12, C14H16BrN3O2

Vibrational wavenumbers, cm⁻¹: 21, 40, 49, 74, 88, 114, 131, 149, 189, 197, 206, 208, 251, 264, 288, 311, 340, 370, 430, 439, 481, 501, 504, 542, 550, 584, 595, 642, 662, 691, 718, 736, 784, 800, 840, 847, 868, 877, 898, 906, 914, 926, 982, 983, 989, 1001, 1038, 1069, 1080, 1091, 1111, 1136, 1142, 1160, 1186, 1187, 1190, 1211, 1234, 1241, 1259, 1308, 1314, 1327, 1337, 1360, 1367, 1383, 1389, 1392, 1406, 1421, 1426, 1446, 1469, 1469, 1480, 1488, 1494, 1498, 1501, 1518, 1523, 1610, 1615, 1658, 3015, 3023, 3037, 3046, 3053, 3084, 3094, 3101, 3105, 3123, 3148, 3188, 3205, 3220, 3223, 3541
Zero-point energy: 763.9 kJ/mol
Entropy at 298.15 K (vibrations below 60 cm^-1 counted as 60): 568.9 J/(mol K)
Rotational constants (GHz): 0.665, 0.108, 0.098

36
CO[C@H]1NCCC[C@@H]1Oc1ncnc2cc(Br)ccc12 C14H16BrN3O2
C -2.86 2.55 2.01
O -2.22 1.29 2.11
C -1.16 1.14 1.20
N -0.09 2.06 1.51
C 0.61 1.75 2.76
C 1.09 0.31 2.84
C -0.07 -0.65 2.60
C -0.77 -0.33 1.29
O 0.19 -0.61 0.24
C -0.27 -0.88 -0.98
N -1.55 -0.88 -1.24
C -1.90 -1.18 -2.52
N -1.12 -1.46 -3.52
C 0.22 -1.46 -3.25
C 1.13 -1.77 -4.29
C 2.47 -1.77 -4.02
Br 3.69 -2.17 -5.40
C 2.98 -1.48 -2.74
C 2.11 -1.19 -1.72
C 0.72 -1.17 -1.97
H -3.26 2.70 1.01
H -2.16 3.36 2.24
H -3.67 2.54 2.73
H -1.50 1.36 0.18
H 0.57 2.09 0.73
H 1.43 2.45 2.86
H -0.09 1.95 3.57
H 1.53 0.12 3.82
H 1.87 0.14 2.10
H -0.81 -0.54 3.39
H 0.26 -1.69 2.59
H -1.65 -0.95 1.13
H -2.97 -1.17 -2.71
H 0.74 -1.99 -5.27
H 4.05 -1.50 -2.57
H 2.47 -0.97 -0.73

CC[C@H](N)c1n[nH]c(C(=O)O[C@H](F)N(C)C)c1C(C)C, C13H23FN4O2

Vibrational wavenumbers, cm⁻¹: 19, 31, 48, 60, 62, 78, 97, 105, 113, 148, 153, 165, 181, 202, 212, 222, 234, 238, 244, 251, 260, 280, 288, 308, 362, 366, 397, 405, 452, 476, 496, 504, 542, 562, 590, 643, 664, 680, 727, 764, 796, 811, 829, 892, 903, 914, 924, 940, 973, 979, 999, 1048, 1067, 1068, 1078, 1088, 1114, 1119, 1124, 1137, 1145, 1149, 1195, 1202, 1219, 1246, 1262, 1275, 1291, 1306, 1334, 1357, 1362, 1370, 1384, 1388, 1398, 1400, 1418, 1420, 1426, 1445, 1449, 1485, 1490, 1492, 1492, 1505, 1506, 1507, 1508, 1509, 1511, 1513, 1515, 1533, 1534, 1599, 1653, 1805, 2991, 3004, 3014, 3030, 3032, 3038, 3039, 3081, 3090, 3096, 3103, 3106, 3110, 3114, 3120, 3129, 3136, 3138, 3151, 3153, 3492, 3580, 3679
Zero-point energy: 965.7 kJ/mol
Entropy at 298.15 K (vibrations below 60 cm^-1 counted as 60): 651.9 J/(mol K)
Rotational constants (GHz): 0.664, 0.166, 0.151

43
CC[C@H](N)c1n[nH]c(C(=O)O[C@H](F)N(C)C)c1C(C)C C13H23FN4O2
C -1.28 4.19 0.51
C 0.04 4.24 -0.24
C 1.13 3.41 0.43
N 2.38 3.56 -0.32
C 0.77 1.96 0.52
N 0.54 1.43 1.73
N 0.21 0.17 1.50
C 0.21 -0.14 0.17
C -0.15 -1.49 -0.27
O -0.19 -1.88 -1.40
O -0.43 -2.27 0.82
C -0.84 -3.58 0.52
F -2.19 -3.50 0.20
N -0.59 -4.39 1.63
C -0.79 -5.80 1.33
C -1.31 -4.00 2.84
C 0.58 1.01 -0.51
C 0.75 1.25 -1.99
C -0.58 1.10 -2.73
C 1.84 0.36 -2.59
H -1.67 3.17 0.54
H -1.17 4.53 1.53
H -2.03 4.82 0.02
H 0.40 5.28 -0.29
H -0.08 3.90 -1.27
H 1.22 3.76 1.47
H 3.13 3.07 0.15
H 2.65 4.54 -0.35
H -0.01 -0.45 2.25
H -0.34 -3.95 -0.37
H -1.84 -6.06 1.18
H -0.40 -6.39 2.16
H -0.23 -6.07 0.43
H -0.93 -4.59 3.67
H -1.13 -2.95 3.05
H -2.39 -4.16 2.76
H 1.09 2.28 -2.08
H -0.95 0.08 -2.67
H -0.44 1.35 -3.78
H -1.34 1.77 -2.32
H 1.97 0.61 -3.64
H 1.57 -0.69 -2.52
H 2.79 0.52 -2.08

CC[C@H](N)c1n[nH]c(C(=O)O[C@@H](F)N(C)C)c1C(C)C, C13H23FN4O2

Vibrational wavenumbers, cm⁻¹: 19, 31, 53, 64, 65, 76, 93, 107, 108, 147, 151, 167, 193, 200, 212, 218, 232, 235, 242, 258, 270, 278, 296, 311, 356, 371, 379, 403, 450, 479, 485, 506, 547, 564, 594, 648, 672, 684, 754, 765, 786, 798, 828, 895, 904, 913, 924, 940, 973, 979, 998, 1009, 1067, 1074, 1079, 1089, 1119, 1122, 1128, 1140, 1149, 1153, 1195, 1201, 1220, 1239, 1262, 1275, 1298, 1309, 1330, 1358, 1364, 1372, 1384, 1387, 1400, 1404, 1414, 1418, 1426, 1445, 1448, 1485, 1486, 1492, 1492, 1504, 1507, 1507, 1508, 1509, 1512, 1514, 1519, 1533, 1534, 1599, 1657, 1804, 2988, 3002, 3014, 3034, 3034, 3038, 3045, 3084, 3089, 3094, 3104, 3106, 3110, 3111, 3118, 3130, 3134, 3136, 3151, 3153, 3500, 3584, 3679
Zero-point energy: 966.0 kJ/mol
Entropy at 298.15 K (vibrations below 60 cm^-1 counted as 60): 651.5 J/(mol K)
Rotational constants (GHz): 0.735, 0.154, 0.140

43
CC[C@H](N)c1n[nH]c(C(=O)O[C@@H](F)N(C)C)c1C(C)C C13H23FN4O2
C -2.56 -2.14 -4.49
C -2.06 -1.39 -3.26
C -0.55 -1.48 -3.07
N -0.15 -2.89 -2.90
C -0.09 -0.68 -1.89
N 0.63 0.43 -2.12
N 0.86 0.94 -0.91
C 0.32 0.19 0.09
C 0.47 0.61 1.48
O 0.02 0.06 2.45
O 1.21 1.76 1.54
C 1.48 2.23 2.83
F 2.56 1.50 3.30
N 1.74 3.61 2.77
C 2.89 3.96 1.95
C 1.81 4.21 4.09
C -0.32 -0.89 -0.51
C -1.08 -2.03 0.11
C -0.18 -2.87 1.02
C -2.33 -1.55 0.83
H -2.03 -1.80 -5.38
H -2.41 -3.21 -4.40
H -3.62 -1.96 -4.65
H -2.56 -1.78 -2.36
H -2.32 -0.34 -3.33
H -0.08 -1.02 -3.95
H 0.86 -2.93 -2.76
H -0.34 -3.41 -3.74
H 1.38 1.78 -0.81
H 0.65 2.02 3.51
H 3.84 3.65 2.41
H 2.90 5.04 1.82
H 2.81 3.50 0.97
H 2.71 3.91 4.64
H 0.93 3.94 4.67
H 1.82 5.29 3.98
H -1.37 -2.67 -0.72
H 0.16 -2.29 1.88
H 0.69 -3.24 0.48
H -0.74 -3.73 1.40
H -2.89 -2.41 1.21
H -2.08 -0.92 1.68
H -2.98 -1.00 0.16

COCC(C)(C)[C@H]1CC[C@H]2[C@H](C(=O)OC)[C@@H](C(C)C)C[C@H]2NC1, C19H35NO3

Vibrational wavenumbers, cm⁻¹: 16, 20, 32, 46, 57, 78, 89, 92, 122, 129, 154, 158, 185, 198, 205, 232, 236, 242, 242, 254, 267, 279, 286, 300, 308, 314, 333, 341, 349, 357, 366, 384, 393, 445, 454, 458, 482, 500, 527, 558, 601, 638, 687, 722, 737, 757, 775, 824, 837, 863, 885, 921, 925, 932, 934, 938, 947, 958, 961, 973, 979, 996, 1021, 1029, 1034, 1047, 1050, 1066, 1077, 1092, 1104, 1117, 1146, 1153, 1159, 1165, 1179, 1184, 1186, 1198, 1202, 1210, 1221, 1225, 1227, 1238, 1243, 1250, 1256, 1277, 1279, 1308, 1311, 1323, 1327, 1329, 1335, 1349, 1354, 1362, 1376, 1382, 1390, 1397, 1400, 1403, 1405, 1410, 1415, 1421, 1424, 1435, 1477, 1480, 1489, 1493, 1494, 1494, 1496, 1496, 1497, 1501, 1502, 1508, 1509, 1510, 1512, 1513, 1516, 1523, 1530, 1536, 1788, 2972, 2977, 2991, 2992, 3002, 3013, 3020, 3025, 3027, 3028, 3030, 3034, 3035, 3041, 3048, 3051, 3056, 3058, 3062, 3065, 3082, 3096, 3097, 3102, 3102, 3104, 3105, 3112, 3115, 3116, 3125, 3134, 3143, 3175, 3539
Zero-point energy: 1383.5 kJ/mol
Entropy at 298.15 K (vibrations below 60 cm^-1 counted as 60): 693.6 J/(mol K)
Rotational constants (GHz): 0.357, 0.193, 0.177

58
COCC(C)(C)[C@H]1CC[C@H]2[C@H](C(=O)OC)[C@@H](C(C)C)C[C@H]2NC1 C19H35NO3
C -1.27 -2.67 -0.24
O -1.01 -1.71 -1.24
C -2.19 -1.02 -1.61
C -1.93 0.01 -2.71
C -1.58 -0.73 -4.00
C -3.26 0.73 -2.93
C -0.84 1.08 -2.35
C -1.04 1.64 -0.93
C 0.12 2.45 -0.36
C 1.25 1.62 0.26
C 0.83 0.59 1.32
C 0.24 1.28 2.52
O 0.85 1.91 3.33
O -1.10 1.14 2.55
C -1.74 1.82 3.64
C 2.14 -0.16 1.61
C 1.94 -1.58 2.16
C 1.02 -1.61 3.38
C 3.29 -2.21 2.50
C 2.91 -0.13 0.27
C 2.11 0.77 -0.69
N 1.38 -0.05 -1.65
C 0.62 0.70 -2.64
H -2.00 -3.40 -0.58
H -0.33 -3.17 -0.03
H -1.64 -2.20 0.67
H -2.93 -1.75 -1.99
H -2.64 -0.55 -0.73
H -1.33 -0.03 -4.79
H -0.74 -1.41 -3.86
H -2.44 -1.32 -4.33
H -3.57 1.29 -2.04
H -3.18 1.43 -3.76
H -4.05 0.02 -3.17
H -1.04 1.89 -3.05
H -1.93 2.28 -0.94
H -1.27 0.84 -0.24
H -0.27 3.10 0.43
H 0.54 3.12 -1.11
H 1.93 2.31 0.76
H 0.09 -0.10 0.91
H -1.38 1.42 4.59
H -1.52 2.88 3.60
H -2.80 1.64 3.53
H 2.69 0.42 2.36
H 1.48 -2.17 1.36
H 1.42 -0.97 4.17
H 0.95 -2.62 3.77
H 0.02 -1.27 3.14
H 3.96 -2.22 1.65
H 3.77 -1.65 3.30
H 3.16 -3.24 2.84
H 3.92 0.25 0.40
H 2.99 -1.13 -0.17
H 2.77 1.41 -1.27
H 0.80 -0.74 -1.21
H 0.66 0.17 -3.59
H 1.17 1.63 -2.81

COCC(C)(C)[C@H]1CC[C@H]2[C@@H](C(=O)OC)[C@H](C(C)C)C[C@H]2NC1, C19H35NO3

Vibrational wavenumbers, cm⁻¹: 24, 36, 41, 46, 61, 81, 84, 101, 131, 134, 160, 168, 172, 176, 196, 222, 227, 230, 244, 259, 270, 274, 291, 295, 302, 321, 328, 336, 342, 366, 374, 378, 407, 419, 438, 445, 495, 516, 544, 560, 603, 635, 659, 725, 744, 796, 801, 828, 837, 855, 865, 910, 918, 931, 933, 942, 947, 958, 965, 971, 987, 990, 992, 1023, 1029, 1040, 1054, 1068, 1074, 1097, 1116, 1123, 1143, 1158, 1164, 1179, 1185, 1185, 1189, 1195, 1198, 1203, 1214, 1223, 1227, 1241, 1244, 1260, 1268, 1276, 1293, 1298, 1305, 1314, 1318, 1329, 1344, 1352, 1354, 1361, 1380, 1386, 1389, 1398, 1399, 1407, 1408, 1411, 1412, 1421, 1424, 1428, 1478, 1480, 1482, 1485, 1490, 1493, 1496, 1496, 1497, 1498, 1499, 1503, 1508, 1509, 1512, 1512, 1516, 1520, 1527, 1535, 1789, 2925, 2967, 2973, 2987, 2988, 3003, 3008, 3025, 3027, 3028, 3031, 3032, 3034, 3040, 3041, 3046, 3052, 3054, 3062, 3070, 3094, 3097, 3100, 3101, 3102, 3103, 3107, 3111, 3114, 3122, 3134, 3136, 3143, 3176, 3534
Zero-point energy: 1382.8 kJ/mol
Entropy at 298.15 K (vibrations below 60 cm^-1 counted as 60): 696.4 J/(mol K)
Rotational constants (GHz): 0.456, 0.135, 0.117

58
COCC(C)(C)[C@H]1CC[C@H]2[C@@H](C(=O)OC)[C@H](C(C)C)C[C@H]2NC1 C19H35NO3
C 0.81 6.00 0.33
O -0.16 4.99 0.16
C 0.18 4.12 -0.90
C -0.88 3.04 -1.07
C -0.42 2.16 -2.24
C -2.19 3.73 -1.46
C -1.10 2.26 0.26
C -1.92 0.97 0.09
C -1.17 -0.33 -0.24
C -0.30 -0.82 0.92
C 0.04 -2.33 0.90
C -1.16 -3.16 0.55
O -1.38 -3.68 -0.52
O -2.02 -3.23 1.59
C -3.23 -3.95 1.31
C 1.23 -2.50 -0.05
C 2.18 -3.63 0.36
C 3.27 -3.81 -0.69
C 1.46 -4.95 0.58
C 1.90 -1.11 -0.07
C 1.11 -0.21 0.89
N 1.13 1.17 0.46
C 0.15 2.04 1.11
H 0.48 6.63 1.15
H 0.91 6.60 -0.57
H 1.79 5.57 0.57
H 1.16 3.67 -0.72
H 0.26 4.70 -1.83
H -0.25 2.79 -3.12
H -1.19 1.44 -2.50
H 0.49 1.63 -2.00
H -2.49 4.45 -0.71
H -2.07 4.25 -2.41
H -3.00 3.00 -1.58
H -1.73 2.93 0.87
H -2.46 0.79 1.02
H -2.68 1.13 -0.68
H -1.94 -1.08 -0.45
H -0.58 -0.24 -1.15
H -0.82 -0.58 1.85
H 0.33 -2.60 1.92
H -3.82 -3.89 2.22
H -3.76 -3.49 0.48
H -3.00 -4.98 1.06
H 0.84 -2.73 -1.04
H 2.65 -3.33 1.30
H 2.83 -4.14 -1.63
H 3.81 -2.88 -0.89
H 4.00 -4.56 -0.37
H 2.17 -5.73 0.84
H 0.73 -4.89 1.39
H 0.93 -5.26 -0.33
H 1.87 -0.66 -1.06
H 2.95 -1.17 0.23
H 1.52 -0.33 1.91
H 2.07 1.54 0.60
H -0.15 1.65 2.08
H 0.61 3.01 1.31

COC[C@H](Br)CB(O)O, C4H10BBrO3

Vibrational wavenumbers, cm⁻¹: 51, 54, 88, 116, 155, 170, 214, 247, 288, 317, 401, 442, 486, 524, 617, 712, 798, 801, 847, 937, 988, 1042, 1053, 1128, 1151, 1170, 1185, 1188, 1218, 1236, 1270, 1298, 1378, 1399, 1426, 1448, 1463, 1485, 1501, 1512, 1525, 3007, 3016, 3028, 3064, 3081, 3091, 3113, 3153, 3641, 3853
Zero-point energy: 403.0 kJ/mol
Entropy at 298.15 K (vibrations below 60 cm^-1 counted as 60): 441.7 J/(mol K)
Rotational constants (GHz): 1.231, 0.658, 0.441

19
COC[C@H](Br)CB(O)O C4H10BBrO3
C -2.58 0.11 0.71
O -1.35 0.35 0.07
C -0.90 -0.78 -0.66
C 0.46 -0.49 -1.25
Br 0.78 -1.96 -2.51
C 1.62 -0.42 -0.26
B 1.78 0.89 0.63
O 0.78 1.71 1.02
O 3.05 1.17 1.03
H -2.87 1.02 1.23
H -2.49 -0.70 1.44
H -3.35 -0.15 -0.02
H -1.62 -1.00 -1.46
H -0.84 -1.66 -0.00
H 0.41 0.39 -1.88
H 2.55 -0.53 -0.81
H 1.57 -1.29 0.40
H -0.08 1.38 0.73
H 3.07 1.94 1.60